## Electron affinities of radicals (calculated, isolated molecules, 298.15 K, machine-learned potential, ±2 kJ/mol)

radical: anion | electron affinity (kJ/mol)
- CC(C[O])c1nnsn1: CC(C[O-])c1nnsn1 | 230